**Geometry, computed (isolated molecules, Å, at the energy minimum)**

CN(C)c1nc(S)cc(Cc2ccccc2)n1, C13H15N3S:

32
CN(C)c1nc(S)cc(Cc2ccccc2)n1 C13H15N3S
C 1.21 -4.33 1.33
N 0.67 -3.49 0.27
C -0.32 -4.11 -0.58
C 0.70 -2.14 0.40
N 1.47 -1.64 1.38
C 1.53 -0.32 1.45
S 2.52 0.40 2.72
C 0.84 0.53 0.59
C 0.06 -0.09 -0.37
C -0.74 0.68 -1.40
C -0.92 2.14 -1.08
C -0.10 3.11 -1.65
C -0.25 4.45 -1.33
C -1.23 4.84 -0.42
C -2.06 3.88 0.15
C -1.90 2.54 -0.17
N -0.02 -1.42 -0.48
H 0.51 -4.42 2.17
H 1.40 -5.32 0.92
H 2.13 -3.90 1.70
H -0.47 -3.51 -1.47
H 0.03 -5.10 -0.86
H -1.29 -4.21 -0.08
H 2.94 -0.78 3.19
H 0.90 1.60 0.67
H -1.70 0.18 -1.50
H -0.23 0.57 -2.36
H 0.67 2.81 -2.36
H 0.39 5.19 -1.78
H -1.36 5.89 -0.17
H -2.83 4.18 0.86
H -2.55 1.80 0.28

Rotational constants (GHz): 0.728, 0.231, 0.189

CC(C)(C)C1CCN(O)CC1, C9H19NO:

30
CC(C)(C)C1CCN(O)CC1 C9H19NO
C 0.98 1.62 1.47
C 0.55 0.15 1.49
C -0.49 -0.04 2.60
C 1.76 -0.72 1.84
C -0.05 -0.31 0.14
C 0.94 -0.25 -1.03
C 0.30 -0.75 -2.32
N -0.86 0.07 -2.63
O -1.44 -0.51 -3.82
C -1.87 -0.09 -1.59
C -1.32 0.44 -0.27
H 1.39 1.89 2.45
H 1.76 1.80 0.73
H 0.15 2.28 1.27
H -0.87 -1.06 2.61
H -1.34 0.64 2.48
H -0.05 0.17 3.57
H 2.11 -0.48 2.85
H 1.50 -1.78 1.82
H 2.59 -0.56 1.15
H -0.32 -1.37 0.27
H 1.82 -0.85 -0.83
H 1.27 0.78 -1.18
H 0.01 -1.80 -2.22
H 1.00 -0.67 -3.15
H -1.41 0.22 -4.44
H -2.75 0.47 -1.89
H -2.15 -1.15 -1.49
H -2.09 0.33 0.49
H -1.11 1.50 -0.38

Rotational constants (GHz): 2.332, 0.613, 0.558

C[C@H](c1ccnc(C(N)=O)n1)[C@H]1CCC[C@H](N(C)C)C1, C15H24N4O:

44
C[C@H](c1ccnc(C(N)=O)n1)[C@H]1CCC[C@H](N(C)C)C1 C15H24N4O
C 0.06 -2.21 0.22
C 0.51 -0.80 -0.17
C 2.00 -0.71 -0.05
C 2.83 -0.41 -1.13
C 4.19 -0.34 -0.90
N 4.72 -0.54 0.31
C 3.84 -0.83 1.28
C 4.41 -1.06 2.67
N 5.76 -0.91 2.73
O 3.71 -1.35 3.62
N 2.52 -0.92 1.17
C -0.14 0.29 0.71
C 0.28 1.70 0.29
C -0.33 2.08 -1.05
C -1.85 1.95 -1.04
C -2.32 0.56 -0.61
N -3.78 0.50 -0.51
C -4.43 0.89 -1.75
C -4.24 -0.84 -0.16
C -1.67 0.21 0.73
H 0.23 -2.38 1.29
H -1.00 -2.36 0.00
H 0.62 -2.96 -0.33
H 0.25 -0.63 -1.22
H 2.42 -0.24 -2.12
H 4.89 -0.11 -1.69
H 6.21 -1.04 3.61
H 6.27 -0.68 1.90
H 0.22 0.11 1.73
H 1.37 1.78 0.25
H -0.06 2.40 1.05
H 0.08 1.46 -1.85
H -0.06 3.11 -1.31
H -2.23 2.20 -2.03
H -2.28 2.68 -0.34
H -1.98 -0.17 -1.38
H -4.26 1.94 -1.97
H -4.08 0.30 -2.61
H -5.50 0.74 -1.66
H -5.33 -0.85 -0.18
H -3.87 -1.60 -0.86
H -3.92 -1.11 0.84
H -1.98 -0.78 1.07
H -2.05 0.93 1.47

Rotational constants (GHz): 0.812, 0.154, 0.145